**Reaction enthalpies from bond strengths (calculated, isolated molecules, 298.15 K, bond dissociation enthalpies in kcal/mol, ±0.5 kcal/mol)**

BrCC#CCCc1ccccc1 + O → OCCc1ccccc1 + C#CCBr
Broken: C-C in BrCC#CCCc1ccccc1 127.1, O-H in O 118.6
Formed: C-O in OCCc1ccccc1 95.7, C-H in C#CCBr 133.9
ΔH = 245.7 - 229.6 = 16.1 kcal/mol

C#CCC#CCC(=O)O + O → O=C(O)O + C#CCC#CC
Broken: C-C in C#CCC#CCC(=O)O 79.2, O-H in O 118.6
Formed: C-O in O=C(O)O 111.2, C-H in C#CCC#CC 91.2
ΔH = 197.8 - 202.4 = -4.6 kcal/mol

C#CCC#CCC(=O)OC + N → C#CCN + C#CCC(=O)OC
Broken: C-C in C#CCC#CCC(=O)OC 111.3, N-H in N 107.2
Formed: C-N in C#CCN 73.8, C-H in C#CCC(=O)OC 133.7
ΔH = 218.5 - 207.5 = 11.0 kcal/mol